Effects of one substituent, computed (gas phase, 298.15 K, from a machine-learned potential, ±2 kJ/mol):

Bond dissociation enthalpy

| substituent | molecule | product | bond dissociation enthalpy (kJ/mol) |
| --- | --- | --- | --- |
| cyclopropyl | O=C(O)CNC(=O)CC1CC1 | O=C(O)[CH]NC(=O)CC1CC1 + [H] | 349.0 |
| vinyl | C=CCC(=O)NCC(=O)O | C=CCC(=O)N[CH]C(=O)O + [H] | 351.3 |
| ethynyl | C#CCC(=O)NCC(=O)O | C#CCC(=O)N[CH]C(=O)O + [H] | 352.5 |
| acetoxy | CC(=O)OCC(=O)NCC(=O)O | CC(=O)OCC(=O)N[CH]C(=O)O + [H] | 352.7 |
| chloro | O=C(O)CNC(=O)CCl | O=C(O)[CH]NC(=O)CCl + [H] | 354.9 |
| trifluoromethyl | O=C(O)CNC(=O)CC(F)(F)F | O=C(O)[CH]NC(=O)CC(F)(F)F + [H] | 355.7 |
| dimethylamino | CN(C)CC(=O)NCC(=O)O | CN(C)CC(=O)N[CH]C(=O)O + [H] | 356.2 |
| cyanomethyl | N#CCCC(=O)NCC(=O)O | N#CCCC(=O)N[CH]C(=O)O + [H] | 356.4 |

Deprotonation enthalpy

| substituent | molecule | product | deprotonation enthalpy (kJ/mol) |
| --- | --- | --- | --- |
| phenoxy | C=CC(C#N)COc1ccccc1 | C=C[C-](C#N)COc1ccccc1 | 1447.6 |
| 4-chlorophenyl | C=CC(C#N)Cc1ccc(Cl)cc1 | C=C[C-](C#N)Cc1ccc(Cl)cc1 | 1452.9 |
| hydroxymethyl | C=CC(C#N)CCO | C=C[C-](C#N)CCO | 1473.9 |
| aminomethyl | C=CC(C#N)CCN | C=C[C-](C#N)CCN | 1474.2 |
| allyl | C=CCCC(C#N)C=C | C=CCC[C-](C#N)C=C | 1477.0 |
| H | C=CC(C)C#N | C=C[C-](C)C#N | 1485.3 |

Proton affinity

| substituent | molecule | product | proton affinity (kJ/mol) |
| --- | --- | --- | --- |
| nitro | O=[N+]([O-])c1csc([N+](=O)[O-])n1 | O=[N+]([O-])c1csc([N+](=O)[O-])[nH+]1 | 784.6 |
| cyano | N#Cc1csc([N+](=O)[O-])n1 | N#Cc1csc([N+](=O)[O-])[nH+]1 | 786.1 |
| chloro | O=[N+]([O-])c1nc(Cl)cs1 | O=[N+]([O-])c1[nH+]c(Cl)cs1 | 818.7 |
| carboxy | O=C(O)c1csc([N+](=O)[O-])n1 | O=C(O)c1csc([N+](=O)[O-])[nH+]1 | 832.5 |
| ethynyl | C#Cc1csc([N+](=O)[O-])n1 | C#Cc1csc([N+](=O)[O-])[nH+]1 | 841.5 |
| vinyl | C=Cc1csc([N+](=O)[O-])n1 | C=Cc1csc([N+](=O)[O-])[nH+]1 | 850.6 |
| ethyl | CCc1csc([N+](=O)[O-])n1 | CCc1csc([N+](=O)[O-])[nH+]1 | 861.0 |
| aminomethyl | NCc1csc([N+](=O)[O-])n1 | NCc1csc([N+](=O)[O-])[nH+]1 | 881.5 |